## Enthalpies of isomers (computed, gas phase, 298.15 K, ±0.2 kcal/mol)

### C7H9NO5

isomer	relative enthalpy (kcal/mol)
CC(=O)CC(=O)/C=C/[C@H](O)[N+](=O)[O-]	0.0
CC(=O)CC(=O)/C=C\[C@H](O)[N+](=O)[O-]	1.6

### C6H12O4

isomer	relative enthalpy (kcal/mol)
COC[C@H](O)[C@@H](O)C(C)=O	0.0
COC[C@H](O)[C@H](O)C(C)=O	0.1